# Weakest bonds, computed (isolated molecules, 298.15 K, ±0.5 kcal/mol)

molecule: weakest bond; bond dissociation enthalpy (kcal/mol)
O=[N+]([O-])Oc1ccccc1: N-O; 17.7
OOC1CC(Cl)CO1: O-O; 45.5
O=C(CO[N+](=O)[O-])OCCc1ccccc1: N-O; 42.9
O=[N+]([O-])N1CCCCC1: N-N; 48.8
CC(OO)C(N)=O: O-O; 44.2
CS(=O)(=O)CC(O)CO[N+](=O)[O-]: N-O; 39.8
O=[N+]([O-])N1CC1C1CCC1: N-N; 43.1